Conformers, computed (gas phase, atoms numbered as in the SMILES, hydrogens last, ±0.004 eV)

C=CC/C=N/C(C)=O

conformer: shape, energy above the lowest (eV)
- 1: C1-C2-C3-C4 -114°; C2-C3-C4-N5 -113°; C4-N5-C6-C7 -134°, 0.000
- 2: C1-C2-C3-C4 -127°; C2-C3-C4-N5 0°; C4-N5-C6-C7 -134°, 0.007
- 3: C1-C2-C3-C4 118°; C2-C3-C4-N5 -125°; C4-N5-C6-C7 -133°, 0.011
- 4: C1-C2-C3-C4 14°; C2-C3-C4-N5 -119°; C4-N5-C6-C7 -133°, 0.019

C=CCCC(=O)N=C

- 1: C1-C2-C3-C4 -115°; C2-C3-C4-C5 -67°; C3-C4-C5-O6 -11°; C4-C5-N7-C8 -127°, 0.000
- 2: C1-C2-C3-C4 123°; C2-C3-C4-C5 -60°; C3-C4-C5-O6 130°; C4-C5-N7-C8 129°, 0.003
- 3: C1-C2-C3-C4 109°; C2-C3-C4-C5 -72°; C3-C4-C5-O6 -29°; C4-C5-N7-C8 -127°, 0.009
- 4: C1-C2-C3-C4 117°; C2-C3-C4-C5 176°; C3-C4-C5-O6 -8°; C4-C5-N7-C8 -131°, 0.010
- 5: C1-C2-C3-C4 0°; C2-C3-C4-C5 180°; C3-C4-C5-O6 0°; C4-C5-N7-C8 179°, 0.073

C=CCCC(=O)/N=C/C(F)F

- 1: C1-C2-C3-C4 -121°; C2-C3-C4-C5 60°; C3-C4-C5-O6 -130°; C4-C5-N7-C8 -126°; N7-C8-C9-F10 -113°, 0.000
- 2: C1-C2-C3-C4 6°; C2-C3-C4-C5 62°; C3-C4-C5-O6 -138°; C4-C5-N7-C8 -119°; N7-C8-C9-F10 -113°, 0.006
- 3: C1-C2-C3-C4 -114°; C2-C3-C4-C5 -67°; C3-C4-C5-O6 -14°; C4-C5-N7-C8 -127°; N7-C8-C9-F10 -118°, 0.022
- 4: C1-C2-C3-C4 -118°; C2-C3-C4-C5 -177°; C3-C4-C5-O6 5°; C4-C5-N7-C8 128°; N7-C8-C9-F10 -126°, 0.030
- 5: C1-C2-C3-C4 0°; C2-C3-C4-C5 -180°; C3-C4-C5-O6 0°; C4-C5-N7-C8 180°; N7-C8-C9-F10 -121°, 0.092

C=CCCC(=O)/N=C/CC(C)=O

- 1: C1-C2-C3-C4 -4°; C2-C3-C4-C5 -71°; C3-C4-C5-O6 -36°; C4-C5-N7-C8 -125°; N7-C8-C9-C10 -116°, 0.000
- 2: C1-C2-C3-C4 117°; C2-C3-C4-C5 -62°; C3-C4-C5-O6 -65°; C4-C5-N7-C8 -117°; N7-C8-C9-C10 -119°, 0.007
- 3: C1-C2-C3-C4 117°; C2-C3-C4-C5 177°; C3-C4-C5-O6 -6°; C4-C5-N7-C8 -128°; N7-C8-C9-C10 -120°, 0.008
- 4: C1-C2-C3-C4 -119°; C2-C3-C4-C5 -178°; C3-C4-C5-O6 -7°; C4-C5-N7-C8 -128°; N7-C8-C9-C10 -121°, 0.010
- 5: C1-C2-C3-C4 -110°; C2-C3-C4-C5 71°; C3-C4-C5-O6 29°; C4-C5-N7-C8 126°; N7-C8-C9-C10 123°, 0.012

C=CCCC(=O)/N=C\CC(C)=O

- 1: C1-C2-C3-C4 3°; C2-C3-C4-C5 70°; C3-C4-C5-O6 -125°; C4-C5-N7-C8 -115°; N7-C8-C9-C10 109°, 0.000
- 2: C1-C2-C3-C4 110°; C2-C3-C4-C5 -72°; C3-C4-C5-O6 -29°; C4-C5-N7-C8 -113°; N7-C8-C9-C10 -111°, 0.016
- 3: C1-C2-C3-C4 -114°; C2-C3-C4-C5 -68°; C3-C4-C5-O6 -9°; C4-C5-N7-C8 -112°; N7-C8-C9-C10 -111°, 0.033

C=CCCC(=O)/N=C\CCO

- 1: C1-C2-C3-C4 -7°; C2-C3-C4-C5 -72°; C3-C4-C5-O6 -37°; C4-C5-N7-C8 -128°; N7-C8-C9-C10 -105°; hydrogen bond O11-H···O6 1.94 Å, 0.000
- 2: C1-C2-C3-C4 -105°; C2-C3-C4-C5 71°; C3-C4-C5-O6 30°; C4-C5-N7-C8 117°; N7-C8-C9-C10 101°; hydrogen bond O11-H···O6 1.92 Å, 0.006
- 3: C1-C2-C3-C4 116°; C2-C3-C4-C5 179°; C3-C4-C5-O6 113°; C4-C5-N7-C8 121°; N7-C8-C9-C10 105°; hydrogen bond O11-H···O6 1.96 Å, 0.041
- 4: C1-C2-C3-C4 -123°; C2-C3-C4-C5 64°; C3-C4-C5-O6 -137°; C4-C5-N7-C8 -130°; N7-C8-C9-C10 -102°, 0.110
- 5: C1-C2-C3-C4 -135°; C2-C3-C4-C5 66°; C3-C4-C5-O6 -138°; C4-C5-N7-C8 -133°; N7-C8-C9-C10 149°, 0.115